# Conformers of C=NC(=O)CC(F)F (computed, isolated molecules, atoms numbered as in the SMILES, hydrogens last, machine-learned potential, ±0.1 kcal/mol)

conformer	shape	energy above the lowest (kcal/mol)
1	C1-N2-C3-O4 54°; N2-C3-C5-C6 164°; C3-C5-C6-F7 172°	0.00
2	C1-N2-C3-O4 52°; N2-C3-C5-C6 39°; C3-C5-C6-F7 59°	0.46
3	C1-N2-C3-O4 -66°; N2-C3-C5-C6 -79°; C3-C5-C6-F7 64°	2.03